**Geometry (calculated, gas phase, Å, at the energy minimum)**

38
C14H21FOS
C 1.2919 0.5142 -1.2243
O 2.5900 0.8214 -1.5279
H -2.2172 1.1954 2.9655
S 0.6067 -1.9589 1.7034
H -1.8940 -1.3944 0.4446
C 3.3471 0.5035 -0.4481
H -0.5906 1.1826 -1.9826
H -1.0974 2.7498 1.6383
H 2.9078 -0.3432 1.5001
F -2.0510 -0.7983 2.9676
H -1.2360 -2.8660 -1.1073
H -0.2515 -0.1195 -4.2090
H 0.3671 -2.1928 -1.1418
H 0.4112 0.0367 3.6188
C 0.3927 0.8956 2.9535
H -2.6683 0.3716 1.4611
C -0.5292 0.6668 1.7566
H 1.0340 -0.9779 -3.3855
H 0.8103 1.5477 -2.9610
C -1.9401 0.4025 2.2701
H -0.5417 -2.2309 2.3296
H 1.4104 1.0999 2.6257
C -0.6870 -1.9367 -1.2564
H 0.3362 2.3508 0.6940
C -0.0028 -0.4698 0.7925
C 0.3487 0.7712 -2.3508
C 2.5721 0.0042 0.5392
H -1.9396 -0.9821 -2.7210
H -1.5715 -0.0629 -0.6295
H -1.2660 1.9079 0.1007
C 0.0845 -0.4609 -3.2281
C -0.6465 1.9942 0.9931
H -0.9818 -2.2994 -3.3543
C -0.9471 -1.4418 -2.6795
C -1.1138 -0.9381 -0.1637
H 0.0417 1.7643 3.5132
C 1.2196 0.0047 0.0410
H 4.4011 0.6886 -0.5377
SMILES: CC(C)(CF)[C@@]1(S)CCCCCc2occc21